Relaxed molecules, calculated positions (bohr). Atoms in the order of the SMILES, hydrogens last

C=C[C@@H](N/C=C\C)OC(C)=O:

Bonds of each atom but hydrogen, with their lengths:
C1: C2 2.513, H12 2.040, H13 2.041
C2: C1 2.513, C3 2.829, H14 2.045
C3: C2 2.829, N4 2.697, O8 2.747, H15 2.060
N4: C3 2.697, C5 2.645, H16 1.905
C5: N4 2.645, C6 2.527, H17 2.044
C6: C5 2.527, C7 2.832, H18 2.042
C7: C6 2.832, H19 2.063, H20 2.058, H21 2.062
O8: C3 2.747, C9 2.539
C9: O8 2.539, C10 2.831, O11 2.281
C10: C9 2.831, H22 2.057, H23 2.055, H24 2.048
O11: C9 2.281

C3 [C@@H]: H15, N4, O8 clockwise seen from C2
C5=C6 Z: N4 and C7 on the same side

atom x y z
C1 -6.083 -0.659 0.418
C2 -4.422 -1.135 -1.407
C3 -1.697 -1.792 -1.025
N4 -0.068 -0.213 -2.483
C5 -0.103 2.386 -1.993
C6 1.919 3.901 -2.057
C7 4.576 3.044 -2.534
O8 -1.192 -1.659 1.672
C9 1.061 -2.585 2.387
C10 1.479 -2.225 5.164
O11 2.543 -3.553 0.948
H12 -5.542 -0.690 2.385
H13 -8.025 -0.227 -0.037
H14 -4.986 -1.086 -3.372
H15 -1.343 -3.736 -1.609
H16 1.685 -0.952 -2.585
H17 -1.963 3.144 -1.616
H18 1.587 5.899 -1.794
H19 4.891 1.108 -1.895
H20 5.916 4.242 -1.532
H21 5.061 3.125 -4.537
H22 1.610 -0.211 5.561
H23 -0.117 -2.970 6.223
H24 3.213 -3.162 5.722

C=C[C@@H](C=O)/C=C/F:

Bonds of each atom but hydrogen, with their lengths:
C1: C2 2.516, H9 2.039, H10 2.045
C2: C1 2.516, C3 2.838, H11 2.044
C3: C2 2.838, C4 2.878, C6 2.830, H12 2.076
C4: C3 2.878, O5 2.274, H13 2.089
O5: C4 2.274
C6: C3 2.830, C7 2.504, H14 2.047
C7: C6 2.504, F8 2.532, H15 2.042
F8: C7 2.532

C3 [C@@H]: H12, C4, C6 clockwise seen from C2
C6=C7 E: C3 and F8 on opposite sides

atom x y z
C1 -1.366 -3.891 0.273
C2 -0.406 -2.354 -1.472
C3 0.597 0.249 -0.949
C4 -0.103 2.097 -3.041
O5 -1.305 1.564 -4.896
C6 -0.212 1.335 1.536
C7 1.437 2.130 3.244
F8 0.691 3.141 5.442
H9 -2.039 -5.749 -0.230
H10 -1.506 -3.338 2.237
H11 -0.310 -2.957 -3.423
H12 2.672 0.203 -0.985
H13 0.598 4.040 -2.730
H14 -2.215 1.493 1.926
H15 3.470 2.042 3.069

C=CC[C@@](N)(C#N)C(=C)C:

Bonds of each atom but hydrogen, with their lengths:
C1: C2 2.518, H11 2.041, H12 2.045
C2: C1 2.518, C3 2.827, H13 2.051
C3: C2 2.827, C4 2.923, H14 2.060, H15 2.060
C4: C3 2.923, N5 2.747, C6 2.814, C8 2.879
N5: C4 2.747, H16 1.914, H17 1.911
C6: C4 2.814, N7 2.185
N7: C6 2.185
C8: C4 2.879, C9 2.520, C10 2.837
C9: C8 2.520, H18 2.042, H19 2.038
C10: C8 2.837, H20 2.061, H21 2.062, H22 2.054

atom x y z
C1 4.203 2.070 -4.072
C2 1.959 0.982 -3.726
C3 1.334 -0.664 -1.514
C4 -0.571 0.581 0.320
N5 0.605 2.841 1.348
C6 -2.902 1.216 -1.123
N7 -4.684 1.781 -2.255
C8 -1.265 -1.276 2.408
C9 -0.292 -1.036 4.720
C10 -3.024 -3.390 1.713
H11 4.569 3.251 -5.696
H12 5.734 1.785 -2.746
H13 0.458 1.306 -5.086
H14 0.546 -2.451 -2.170
H15 3.022 -1.061 -0.402
H16 1.175 3.976 -0.084
H17 -0.645 3.816 2.416
H18 -0.752 -2.397 6.171
H19 0.977 0.489 5.186
H20 -4.861 -2.665 1.125
H21 -2.285 -4.507 0.145
H22 -3.297 -4.645 3.316